Relaxed molecules, computed positions (nm). Atoms in the order of the SMILES, hydrogens last

atom x y z
O1 -0.0646 0.0606 -0.3276
C2 -0.1367 -0.0056 -0.2561
C3 -0.0981 -0.0621 -0.1255
C4 0.0266 -0.0460 -0.0806
C5 0.0761 -0.0997 0.0494
O6 -0.0272 -0.1744 0.1115
C7 0.1248 0.0110 0.1364
C8 0.1140 0.1462 0.1337
C9 0.1808 0.1941 0.2510
C10 0.2263 0.0844 0.3158
O11 0.1936 -0.0287 0.2475
C12 -0.2794 -0.0342 -0.3022
F13 -0.2989 -0.1682 -0.3073
F14 -0.3666 0.0159 -0.2115
H15 -0.1717 -0.1167 -0.0684
H16 0.0980 0.0086 -0.1410
H17 0.1614 -0.1656 0.0283
H18 0.0033 -0.1992 0.1991
H19 0.0643 0.2041 0.0579
H20 0.1929 0.2963 0.2823
H21 0.2811 0.0700 0.4070
H22 -0.2996 0.0091 -0.3999

Bonds of each atom but hydrogen, with their lengths:
O1: C2 0.1212
C2: O1 0.1212, C3 0.1474, C12 0.1527
C3: C2 0.1474, C4 0.1335, H15 0.1080
C4: C3 0.1335, C5 0.1491, H16 0.1083
C5: C4 0.1491, O6 0.1418, C7 0.1490, H17 0.1098
O6: C5 0.1418, H18 0.0960
C7: C5 0.1490, C8 0.1357, O11 0.1366
C8: C7 0.1357, C9 0.1432, H19 0.1076
C9: C8 0.1432, C10 0.1353, H20 0.1076
C10: C9 0.1353, O11 0.1361, H21 0.1074
O11: C7 0.1366, C10 0.1361
C12: C2 0.1527, F13 0.1355, F14 0.1354, H22 0.1088
F13: C12 0.1355
F14: C12 0.1354

Double bonds: O1=C2, C3=C4
Aromatic bonds: C7:C8, C7:O11, C8:C9, C9:C10, C10:O11

SMILES: O=C(/C=C/[C@H](O)c1ccco1)C(F)F


atom x y z
O1 -0.1682 -0.1452 -0.0570
C2 -0.0959 -0.1646 0.0364
C3 -0.1119 -0.2737 0.1384
S4 -0.1756 -0.2076 0.2948
O5 0.0134 -0.0894 0.0664
C6 0.0380 0.0232 -0.0122
C7 0.1602 0.0303 -0.0767
C8 0.1909 0.1442 -0.1503
C9 0.0997 0.2487 -0.1587
C10 -0.0226 0.2395 -0.0928
C11 -0.0542 0.1264 -0.0186
H12 -0.0177 -0.3252 0.1551
H13 -0.1865 -0.3438 0.1021
H14 -0.0663 -0.1370 0.3254
H15 0.2295 -0.0521 -0.0686
H16 0.2861 0.1510 -0.2010
H17 0.1236 0.3370 -0.2162
H18 -0.0937 0.3206 -0.0991
H19 -0.1489 0.1177 0.0326

Bonds of each atom but hydrogen, with their lengths:
O1: C2 0.1197
C2: O1 0.1197, C3 0.1502, O5 0.1360
C3: C2 0.1502, S4 0.1814, H12 0.1086, H13 0.1086
S4: C3 0.1814, H14 0.1337
O5: C2 0.1360, C6 0.1395
C6: O5 0.1395, C7 0.1384, C11 0.1385
C7: C6 0.1384, C8 0.1390, H15 0.1080
C8: C7 0.1390, C9 0.1390, H16 0.1081
C9: C8 0.1390, C10 0.1392, H17 0.1080
C10: C9 0.1392, C11 0.1389, H18 0.1080
C11: C6 0.1385, C10 0.1389, H19 0.1080

Double bond: O1=C2
Aromatic bonds: C6:C7, C6:C11, C7:C8, C8:C9, C9:C10, C10:C11

SMILES: O=C(CS)Oc1ccccc1


atom x y z
C1 0.1997 0.0774 0.2650
O2 0.0953 0.0184 0.1868
C3 0.0934 0.0576 0.0599
O4 0.1737 0.1368 0.0148
C5 -0.0170 -0.0064 -0.0184
N6 -0.0974 -0.0867 0.0529
C7 -0.1979 -0.1480 -0.0075
C8 -0.2244 -0.1330 -0.1436
C9 -0.1423 -0.0507 -0.2176
C10 -0.0351 0.0158 -0.1561
S11 0.0599 0.1169 -0.2632
H12 0.2970 0.0518 0.2237
H13 0.1878 0.0359 0.3643
H14 0.1891 0.1856 0.2667
H15 -0.2597 -0.2116 0.0545
H16 -0.3073 -0.1845 -0.1897
H17 -0.1594 -0.0361 -0.3234
H18 0.1447 0.1609 -0.1693

Bonds of each atom but hydrogen, with their lengths:
C1: O2 0.1432, H12 0.1088, H13 0.1083, H14 0.1087
O2: C1 0.1432, C3 0.1328
C3: O2 0.1328, O4 0.1215, C5 0.1497
O4: C3 0.1215
C5: C3 0.1497, N6 0.1341, C10 0.1406
N6: C5 0.1341, C7 0.1323
C7: N6 0.1323, C8 0.1395, H15 0.1082
C8: C7 0.1395, C9 0.1378, H16 0.1079
C9: C8 0.1378, C10 0.1403, H17 0.1082
C10: C5 0.1406, C9 0.1403, S11 0.1753
S11: C10 0.1753, H18 0.1340

Double bond: C3=O4
Aromatic bonds: C5:N6, C5:C10, N6:C7, C7:C8, C8:C9, C9:C10

SMILES: COC(=O)c1ncccc1S